Bonds broken and formed, calculated (isolated molecules, 298.15 K, bond dissociation enthalpies in kJ/mol, machine-learned potential, ±2 kJ/mol):

NC=COP(=O)(O)O + OO -> O + NC(O)=COP(=O)(O)O
Broken: H-C in NC=COP(=O)(O)O 448, O-O in OO 210
Formed: H-O in O 496, C-O in NC(O)=COP(=O)(O)O 449
ΔH = 658 - 945 = -287 kJ/mol

O=CCO[SiH2]CCO + O -> OCC[SiH2]O + O=CCO
Broken: Si-O in O=CCO[SiH2]CCO 494, O-H in O 496
Formed: Si-O in OCC[SiH2]O 543, O-H in O=CCO 454
ΔH = 990 - 997 = -7 kJ/mol

CS(=O)(=O)CC(N)CS + F -> CS(=O)(=O)CF + NCCS
Broken: C-C in CS(=O)(=O)CC(N)CS 358, F-H in F 570
Formed: C-F in CS(=O)(=O)CF 457, C-H in NCCS 379
ΔH = 928 - 836 = 92 kJ/mol